**Bond lengths and angles (computed, isolated molecules, atoms numbered as in the SMILES, hydrogens last)**

N#Cc1ccc([C@H](O)/C=C\CCl)cc1:

| bond | length (Å) |
| --- | --- |
| N1#C2 | 1.158 |
| C2-C3 | 1.434 |
| C3:C4 | 1.398 |
| C4:C5 | 1.385 |
| C5:C6 | 1.396 |
| C6-C7 | 1.511 |
| C7-O8 | 1.421 |
| C7-C9 | 1.501 |
| C9=C10 | 1.336 |
| C10-C11 | 1.489 |
| C11-Cl12 | 1.800 |
| C6:C13 | 1.391 |
| C13:C14 | 1.389 |
| C14:C3 | 1.394 |
| C4-H15 | 1.080 |
| C5-H16 | 1.083 |
| C7-H17 | 1.093 |
| O8-H18 | 0.959 |
| C9-H19 | 1.084 |
| C10-H20 | 1.083 |
| C11-H21 | 1.085 |
| C11-H22 | 1.084 |
| C13-H23 | 1.079 |
| C14-H24 | 1.080 |

| angle | value (degrees) |
| --- | --- |
| N1-C2-C3 | 179.9 |
| C2-C3-C4 | 119.9 |
| C2-C3-C14 | 119.9 |
| C4-C3-C14 | 120.2 |
| C3-C4-C5 | 119.6 |
| C4-C5-C6 | 120.5 |
| C5-C6-C7 | 118.8 |
| C5-C6-C13 | 119.8 |
| C7-C6-C13 | 121.4 |
| C6-C7-O8 | 108.4 |
| C6-C7-C9 | 109.8 |
| O8-C7-C9 | 110.4 |
| C7-C9-C10 | 126.8 |
| C9-C10-C11 | 125.8 |

NS(=O)(=O)[C@H]1CC[C@](F)(S)O[C@H]2CNCC[C@H]12:

| bond | length (Å) |
| --- | --- |
| N1-S2 | 1.646 |
| S2=O3 | 1.430 |
| S2=O4 | 1.429 |
| S2-C5 | 1.799 |
| C5-C6 | 1.534 |
| C6-C7 | 1.526 |
| C7-C8 | 1.519 |
| C8-F9 | 1.369 |
| C8-S10 | 1.826 |
| C8-O11 | 1.381 |
| O11-C12 | 1.428 |
| C12-C13 | 1.527 |
| C13-N14 | 1.451 |
| N14-C15 | 1.457 |
| C15-C16 | 1.523 |
| C16-C17 | 1.536 |
| C17-C5 | 1.541 |
| C17-C12 | 1.530 |
| N1-H18 | 1.010 |
| N1-H19 | 1.010 |
| C5-H20 | 1.096 |
| C6-H21 | 1.088 |
| C6-H22 | 1.090 |
| C7-H23 | 1.089 |
| C7-H24 | 1.091 |
| S10-H25 | 1.338 |
| C12-H26 | 1.095 |
| C13-H27 | 1.089 |
| C13-H28 | 1.093 |
| N14-H29 | 1.013 |
| C15-H30 | 1.094 |
| C15-H31 | 1.089 |
| C16-H32 | 1.087 |
| C16-H33 | 1.096 |
| C17-H34 | 1.096 |

| angle | value (degrees) |
| --- | --- |
| N1-S2-O3 | 106.8 |
| N1-S2-O4 | 108.3 |
| N1-S2-C5 | 102.9 |
| O3-S2-O4 | 120.7 |
| O3-S2-C5 | 109.8 |
| O4-S2-C5 | 107.0 |
| S2-C5-C6 | 106.9 |
| S2-C5-C17 | 111.3 |
| C6-C5-C17 | 118.0 |
| C5-C6-C7 | 113.6 |
| C6-C7-C8 | 110.9 |
| C7-C8-F9 | 108.5 |
| C7-C8-S10 | 109.2 |
| C7-C8-O11 | 113.6 |

NS(=O)(=O)[C@H]1CC[C@](F)(S)O[C@@H]2CNCC[C@H]21:

| bond | length (Å) |
| --- | --- |
| N1-S2 | 1.650 |
| S2=O3 | 1.431 |
| S2=O4 | 1.432 |
| S2-C5 | 1.804 |
| C5-C6 | 1.535 |
| C6-C7 | 1.528 |
| C7-C8 | 1.521 |
| C8-F9 | 1.387 |
| C8-S10 | 1.810 |
| C8-O11 | 1.374 |
| O11-C12 | 1.440 |
| C12-C13 | 1.522 |
| C13-N14 | 1.451 |
| N14-C15 | 1.454 |
| C15-C16 | 1.518 |
| C16-C17 | 1.533 |
| C17-C5 | 1.541 |
| C17-C12 | 1.531 |
| N1-H18 | 1.010 |
| N1-H19 | 1.011 |
| C5-H20 | 1.092 |
| C6-H21 | 1.091 |
| C6-H22 | 1.087 |
| C7-H23 | 1.090 |
| C7-H24 | 1.089 |
| S10-H25 | 1.337 |
| C12-H26 | 1.090 |
| C13-H27 | 1.101 |
| C13-H28 | 1.088 |
| N14-H29 | 1.010 |
| C15-H30 | 1.089 |
| C15-H31 | 1.102 |
| C16-H32 | 1.090 |
| C16-H33 | 1.091 |
| C17-H34 | 1.097 |

| angle | value (degrees) |
| --- | --- |
| N1-S2-O3 | 106.2 |
| N1-S2-O4 | 108.3 |
| N1-S2-C5 | 103.8 |
| O3-S2-O4 | 120.9 |
| O3-S2-C5 | 107.1 |
| O4-S2-C5 | 109.3 |
| S2-C5-C6 | 108.0 |
| S2-C5-C17 | 114.9 |
| C6-C5-C17 | 115.0 |
| C5-C6-C7 | 114.7 |
| C6-C7-C8 | 112.0 |
| C7-C8-F9 | 107.7 |
| C7-C8-S10 | 109.4 |
| C7-C8-O11 | 114.6 |

c1coc(-c2ccc(C3CCC3)cc2)c1:

| bond | length (Å) |
| --- | --- |
| C1:C2 | 1.355 |
| C2:O3 | 1.359 |
| O3:C4 | 1.364 |
| C4-C5 | 1.455 |
| C5:C6 | 1.395 |
| C6:C7 | 1.390 |
| C7:C8 | 1.393 |
| C8-C9 | 1.496 |
| C9-C10 | 1.551 |
| C10-C11 | 1.544 |
| C11-C12 | 1.543 |
| C8:C13 | 1.399 |
| C13:C14 | 1.385 |
| C4:C15 | 1.363 |
| C15:C1 | 1.429 |
| C14:C5 | 1.399 |
| C12-C9 | 1.550 |
| C1-H16 | 1.075 |
| C2-H17 | 1.074 |
| C6-H18 | 1.080 |
| C7-H19 | 1.083 |
| C9-H20 | 1.092 |
| C10-H21 | 1.088 |
| C10-H22 | 1.090 |
| C11-H23 | 1.089 |
| C11-H24 | 1.087 |
| C12-H25 | 1.090 |
| C12-H26 | 1.088 |
| C13-H27 | 1.083 |
| C14-H28 | 1.082 |
| C15-H29 | 1.075 |

| angle | value (degrees) |
| --- | --- |
| C2-C1-C15 | 106.0 |
| C1-C2-O3 | 110.6 |
| C2-O3-C4 | 107.2 |
| O3-C4-C5 | 117.1 |
| O3-C4-C15 | 109.6 |
| C5-C4-C15 | 133.2 |
| C4-C5-C6 | 121.2 |
| C4-C5-C14 | 120.2 |
| C6-C5-C14 | 118.6 |
| C5-C6-C7 | 120.3 |
| C6-C7-C8 | 121.5 |
| C7-C8-C9 | 121.0 |
| C7-C8-C13 | 117.8 |
| C9-C8-C13 | 121.2 |

C[C@]1(OC[N+](=O)[O-])N[C@H](C#N)[C@H](C#N)[C@H]2N[C@@H]21:

| bond | length (Å) |
| --- | --- |
| C1-C2 | 1.512 |
| C2-O3 | 1.438 |
| O3-C4 | 1.365 |
| C4-N5 | 1.525 |
| N5=O6 | 1.217 |
| N5-O7 | 1.217 |
| C2-N8 | 1.480 |
| N8-C9 | 1.477 |
| C9-C10 | 1.462 |
| C10#N11 | 1.156 |
| C9-C12 | 1.625 |
| C12-C13 | 1.461 |
| C13#N14 | 1.156 |
| C12-C15 | 1.507 |
| C15-N16 | 1.468 |
| N16-C17 | 1.465 |
| C17-C2 | 1.502 |
| C17-C15 | 1.469 |
| C1-H18 | 1.090 |
| C1-H19 | 1.088 |
| C1-H20 | 1.086 |
| C4-H21 | 1.086 |
| C4-H22 | 1.086 |
| N8-H23 | 1.011 |
| C9-H24 | 1.088 |
| C12-H25 | 1.089 |
| C15-H26 | 1.082 |
| N16-H27 | 1.014 |
| C17-H28 | 1.086 |

| angle | value (degrees) |
| --- | --- |
| C1-C2-O3 | 109.5 |
| C1-C2-N8 | 110.6 |
| C1-C2-C17 | 116.6 |
| O3-C2-N8 | 110.3 |
| O3-C2-C17 | 105.9 |
| N8-C2-C17 | 103.6 |
| C2-O3-C4 | 116.5 |
| O3-C4-N5 | 112.2 |
| C4-N5-O6 | 119.0 |
| C4-N5-O7 | 114.8 |
| O6-N5-O7 | 126.2 |
| C2-N8-C9 | 118.2 |
| N8-C9-C10 | 107.3 |
| N8-C9-C12 | 117.1 |